Length of the C-S bond by substituent (computed, isolated molecules)

{"substituent": "phenyl", "molecule": "O=S(=O)(Cc1ccccc1)NCC1CC1", "length_of_the_c_s_bond_angstrom": 1.783}
{"substituent": "bromo", "molecule": "O=S(=O)(CBr)NCC1CC1", "length_of_the_c_s_bond_angstrom": 1.787}
{"substituent": "methylthio", "molecule": "CSCS(=O)(=O)NCC1CC1", "length_of_the_c_s_bond_angstrom": 1.790}
{"substituent": "acetyl", "molecule": "CC(=O)CS(=O)(=O)NCC1CC1", "length_of_the_c_s_bond_angstrom": 1.791}
{"substituent": "methylsulfonyl", "molecule": "CS(=O)(=O)CS(=O)(=O)NCC1CC1", "length_of_the_c_s_bond_angstrom": 1.791}
{"substituent": "formyl", "molecule": "O=CCS(=O)(=O)NCC1CC1", "length_of_the_c_s_bond_angstrom": 1.793}
{"substituent": "acetoxy", "molecule": "CC(=O)OCS(=O)(=O)NCC1CC1", "length_of_the_c_s_bond_angstrom": 1.797}
{"substituent": "cyano", "molecule": "N#CCS(=O)(=O)NCC1CC1", "length_of_the_c_s_bond_angstrom": 1.804}